**Geometry (computed, isolated molecules, Å, at the energy minimum)**

25
C11H12N2
C 0.12 -2.36 2.29
H 3.22 1.25 -1.32
N 2.30 -1.78 1.86
N 1.44 -2.49 2.55
H -2.69 1.04 -2.30
H 3.89 -0.36 0.47
C 1.11 0.87 -1.09
C 0.11 0.19 -0.44
H -1.85 -0.56 -0.70
H -1.16 0.40 -2.90
H -1.47 -1.47 1.19
C 0.49 -0.74 0.59
C -0.40 -1.52 1.34
H -1.82 0.92 1.34
C 2.48 0.68 -0.77
C -1.36 0.41 -0.73
H -1.55 2.31 0.29
C -1.62 1.00 -2.12
H -0.52 -2.99 2.90
H 0.85 1.57 -1.87
H -1.23 2.02 -2.19
H -3.06 1.40 0.18
C 1.86 -0.92 0.90
C -1.99 1.31 0.34
C 2.85 -0.19 0.20

Structure: CC(C)c1cccc2nnccc12

25
C9H11NO4
H 1.65 -0.70 -2.10
H -1.99 -1.25 3.14
H -0.35 0.33 1.68
C 1.43 2.95 -0.88
C 2.31 2.63 -1.90
C 2.39 1.31 -2.35
H 1.36 3.97 -0.53
C -0.52 -2.34 1.82
H -2.69 -1.29 -0.43
O -0.02 -0.37 -0.24
H -2.96 -2.61 0.49
C -1.58 -1.37 1.27
C 0.63 1.98 -0.29
O -2.46 -1.04 2.32
O 0.01 -3.17 0.93
H 2.92 3.40 -2.35
H -1.67 0.63 0.53
H -0.05 2.25 0.51
C 0.72 0.67 -0.74
O -0.21 -2.33 2.98
H 3.07 1.05 -3.14
H -0.47 -3.00 0.10
C 1.60 0.33 -1.77
C -0.89 -0.08 0.83
N -2.25 -1.98 0.15

Structure: N[C@](O)(COc1ccccc1)C(=O)O

41
C14H17ClF4N2O2S
H 0.86 -2.90 -1.36
C -1.38 -0.76 -2.85
H 1.86 -1.20 4.28
C 0.96 -0.06 2.16
H 1.63 2.00 2.21
H -0.72 1.97 1.45
C 2.17 -0.98 2.27
N 2.40 -1.51 3.49
H 0.52 0.85 -1.66
H -1.10 -0.53 2.02
Cl 1.22 -1.12 -3.39
H 3.21 -2.08 3.62
S -1.21 -2.82 -0.19
O 2.85 -1.21 1.29
H -2.28 0.94 -3.53
C -3.08 0.71 -0.18
C -0.24 -0.67 1.36
C 0.39 -0.07 -1.10
F 0.49 0.21 3.46
C 1.31 1.25 1.48
H -0.52 -3.20 -2.41
H -2.20 -0.86 -2.15
H -4.12 0.90 -0.28
N -1.35 0.61 -3.35
H -0.30 -2.72 1.99
O 0.24 2.60 -0.26
C -1.90 0.45 -0.11
C 0.04 1.61 0.75
F -1.46 3.93 0.28
C -0.09 -1.12 -2.11
H 0.91 -2.40 0.75
C -0.47 0.28 0.14
C -0.10 -2.16 1.07
H -1.52 -1.51 -3.63
C -0.14 3.84 0.06
H -0.82 0.66 -4.21
C -0.14 -2.55 -1.62
H 2.11 1.08 0.77
F 0.46 4.29 1.17
F 0.17 4.64 -0.94
H 1.37 -0.39 -0.75

Structure: C#C[C@]12C[C@](Cl)(CN)CSC[C@H]1[C@@](F)(C(N)=O)C[C@H]2OC(F)(F)F

32
C11H17N3O
C 0.57 0.66 -0.64
H -2.55 -4.26 -0.58
H -1.10 2.63 0.65
H 1.70 -3.45 1.30
C 1.01 -2.88 0.71
H 2.64 2.97 0.36
H 0.49 2.54 2.59
H -0.33 -4.52 0.41
O 0.05 1.16 -1.62
H -1.20 4.39 0.88
C -0.64 3.59 0.39
C 0.88 3.51 2.23
C -2.24 -3.42 -1.20
H 0.32 4.29 2.74
C 1.61 2.79 0.06
H 2.17 -1.09 0.84
C -1.03 -2.75 -0.58
H -0.71 3.72 -0.69
H -1.24 -4.57 -2.56
H 1.50 2.99 -1.00
N 1.35 1.36 0.23
C 1.26 -1.54 0.46
C 0.37 -0.79 -0.31
C -0.77 -1.41 -0.83
H 1.64 0.91 1.07
N -2.02 -3.92 -2.56
C -0.13 -3.48 0.20
N 0.75 3.68 0.80
H 1.93 3.59 2.52
H -1.76 -3.16 -3.17
H -3.07 -2.72 -1.23
H -1.44 -0.82 -1.44

Structure: CN(C)CNC(=O)c1cccc(CN)c1